# Computed proton affinities of CC(=O)Nc1ccc(C(=O)O)o1 (isolated molecules, 298.15 K, ±2 kJ/mol)

ion formed: atom, proton affinity (kJ/mol)
CC(=[OH+])Nc1ccc(C(=O)O)o1: O, 870
CC(=O)Nc1ccc(C(O)=[OH+])o1: O, 867